A relaxed molecule, calculated positions (Å). Atoms in no particular order

Positions:
O1 1.925 0.604 -1.007
H2 1.909 -0.683 1.204
H3 0.621 0.934 2.548
H4 -2.575 0.264 -1.089
C5 -1.794 -1.571 -0.426
H6 1.271 1.662 1.248
C7 0.912 -0.312 0.951
C8 -1.764 -0.113 -0.472
H9 1.550 1.254 -1.616
O10 -0.455 1.405 -1.743
C11 -0.454 0.449 -1.003
H12 -1.879 0.280 0.540
C13 0.853 -0.186 -0.563
N14 -1.791 -2.726 -0.394
H15 0.190 -1.056 1.287
H16 0.901 -1.188 -1.008
N17 0.580 0.981 1.540

SMILES: N#CCC(=O)[C@@H](O)CN